Calculated enthalpies of isomers of C16H27N5O3 (gas phase, 298.15 K, ±1.4 kJ/mol)

isomer,ΔH relative to the lowest isomer listed (kJ/mol)
CN[C@H]1C[C@H](C(=O)N[C@@H]2CCCOC2)CC[C@H]1CNc1cnno1,20
CN[C@H]1C[C@H](C(=O)N[C@H]2CCCOC2)CC[C@H]1CNc1cnno1,9
CN[C@H]1C[C@@H](C(=O)N[C@H]2CCCOC2)CC[C@H]1CNc1cnno1,0
CN[C@H]1C[C@H](C(=O)N[C@H]2CCCOC2)CC[C@@H]1CNc1cnno1,7